# Isomers (computed, gas phase, 298.15 K)

## C9H13NO3 (±0.02 eV)

isomer	enthalpy above the lowest of these (eV)
N#CCCOC(=O)OCC1CCC1	1.119
C=CCC(=O)/C=C\[C@H](O)NC(C)=O	1.064
CC(C)(C)CC(=O)OC(=O)CC#N	0.000

## C7H11NO (±0.018 eV)

isomer	enthalpy above the lowest of these (eV)
C#CC[C@H](CCC)N=O	2.982
C#CCC[C@H](CC)N=O	2.961
C#CC[C@H](CN)[C@H]1CO1	2.136
C#CCC[C@H](C=O)CN	1.137
N#C[C@H](CO)CC1CC1	0.294
N#CC[C@H](CO)C1CC1	0.224
C=CCC[C@H](C#N)CO	0.051
C=CC[C@H](CO)CC#N	0.000

## C6H12N2OS (±0.02 eV)

isomer	enthalpy above the lowest of these (eV)
NN[C@]12COC[C@H]1CCS2	0.682
NN[C@H]1C[C@H]2OCC[C@H]2S1	0.526
C1NC[C@H]2CSCO[C@@H]2N1	0.046
C1N[C@H]2NCSC[C@@H]2CO1	0.000

## C13H16N2O6S2 (±0.014 eV)

isomer	enthalpy above the lowest of these (eV)
CO[C@H]1[C@](N)(C#CS)[C@@]1(CO)Sc1cc(C(=O)OCCO)no1	0.163
CO[C@@H]1[C@@](CO)(Sc2cc(C(=O)OCCO)no2)[C@@]1(N)C#CS	0.105
CO[C@H]1[C@@](N)(C#CS)[C@]1(CO)Sc1cc(C(=O)OCCO)no1	0.093
CO[C@H]1[C@@](CO)(Sc2cc(C(=O)OCCO)no2)[C@@]1(N)C#CS	0.000

## C8H12Br2N4O3S (±0.012 eV)

isomer	enthalpy above the lowest of these (eV)
COCN[C@]1(C#N)NC[C@](Br)(C(N)=O)[C@@](O)(Br)S1	0.162
COCN[C@]1(C#N)NC[C@@](Br)(C(N)=O)[C@@](O)(Br)S1	0.130
COCN[C@]1(C#N)NC[C@](Br)(C(N)=O)[C@](O)(Br)S1	0.109
COCN[C@]1(C#N)NC[C@@](Br)(C(N)=O)[C@](O)(Br)S1	0.000

## C5H12N2O2 (±0.018 eV)

isomer	enthalpy above the lowest of these (eV)
CON1CCN(O)CC1	3.938
C[N+](C)([O-])CCC(N)=O	2.048
COC(=O)CNCCN	0.660
CC(=O)NCNCCO	0.308
NCCC(=O)NCCO	0.142
NCC(=O)NCCCO	0.000

## C8H12F3NS (±0.01 eV)

isomer	enthalpy above the lowest of these (eV)
FC(F)(F)[C@H]1CSC[C@@H]2NCC[C@@H]12	0.173
FC(F)(F)[C@H]1CSC[C@H]2NCC[C@H]21	0.050
FC(F)(F)[C@H]1CSC[C@@H]2NCC[C@H]12	0.050
FC(F)(F)[C@H]1CSC[C@H]2NCC[C@@H]21	0.000

## C7H11NO2S (±0.009 eV)

isomer	enthalpy above the lowest of these (eV)
C#CCC/C(=N/C)S(C)(=O)=O	0.144
C#CCC/C(=N\C)S(C)(=O)=O	0.000